Computed conformers (isolated molecules, atoms numbered as in the SMILES, hydrogens last, ±0.4 kJ/mol)

**CP(C)n1cnc(C(=O)O)n1**

conformer	shape	ΔE (kJ/mol)
1	C1-P2-N4-C5 -130°; N6-C7-C8-O9 180°; C7-C8-O10-H19 0°; hydrogen bond O10-H···N6 2.09 Å	0.00
2	C1-P2-N4-C5 -130°; N6-C7-C8-O9 180°; C7-C8-O10-H19 180°	6.81
3	C1-P2-N4-C5 -130°; N6-C7-C8-O9 0°; C7-C8-O10-H19 180°	7.06
4	C1-P2-N4-C5 -129°; N6-C7-C8-O9 0°; C7-C8-O10-H19 0°; hydrogen bond O10-H···N11 2.10 Å	8.24
5	C1-P2-N4-C5 -50°; N6-C7-C8-O9 0°; C7-C8-O10-H19 -180°	22.40

**C[Si](C)(CC=O)NNc1cncc(/N=C(\Cl)c2ncn[nH]2)c1**

conformer	shape	ΔE (kJ/mol)
1	C1-Si2-C4-C5 69°; Si2-C4-C5-O6 78°; C1-Si2-N7-N8 -166°; Si2-N7-N8-C9 -140°; N7-N8-C9-C10 20°; hydrogen bond N8-H···O6 2.21 Å	0.00
2	C1-Si2-C4-C5 -63°; Si2-C4-C5-O6 -80°; C1-Si2-N7-N8 -61°; Si2-N7-N8-C9 -123°; N7-N8-C9-C10 -162°	6.03
3	C1-Si2-C4-C5 -63°; Si2-C4-C5-O6 -81°; C1-Si2-N7-N8 -62°; Si2-N7-N8-C9 -118°; N7-N8-C9-C10 -165°	7.27
4	C1-Si2-C4-C5 55°; Si2-C4-C5-O6 87°; C1-Si2-N7-N8 55°; Si2-N7-N8-C9 -114°; N7-N8-C9-C10 -162°	10.38
5	C1-Si2-C4-C5 -63°; Si2-C4-C5-O6 86°; C1-Si2-N7-N8 -54°; Si2-N7-N8-C9 -86°; N7-N8-C9-C10 -27°	17.04

**FC[C@H](F)c1ccc(C(F)(F)F)cc1**

conformer	shape	ΔE (kJ/mol)
1	F1-C2-C3-F4 -67°; C2-C3-C5-C6 -81°; C7-C8-C9-F10 -90°	0.00
2	F1-C2-C3-F4 -174°; C2-C3-C5-C6 -83°; C7-C8-C9-F10 -81°	2.56

**C=CO[C@H](Br)/C=C/Br**

conformer	shape	ΔE (kJ/mol)
1	C1-C2-O3-C4 6°; C2-O3-C4-Br5 -77°; O3-C4-C6-C7 0°	0.00
2	C1-C2-O3-C4 5°; C2-O3-C4-Br5 -77°; O3-C4-C6-C7 -129°	1.29
3	C1-C2-O3-C4 173°; C2-O3-C4-Br5 -71°; O3-C4-C6-C7 -130°	4.69
4	C1-C2-O3-C4 170°; C2-O3-C4-Br5 61°; O3-C4-C6-C7 -8°	7.83
5	C1-C2-O3-C4 156°; C2-O3-C4-Br5 67°; O3-C4-C6-C7 -122°	9.70

**C=CO[C@H](Br)/C=C\Br**

conformer	shape	ΔE (kJ/mol)
1	C1-C2-O3-C4 6°; C2-O3-C4-Br5 -78°; O3-C4-C6-C7 -144°	0.00
2	C1-C2-O3-C4 172°; C2-O3-C4-Br5 -73°; O3-C4-C6-C7 -144°	3.23
3	C1-C2-O3-C4 152°; C2-O3-C4-Br5 65°; O3-C4-C6-C7 -140°	9.63
4	C1-C2-O3-C4 -4°; C2-O3-C4-Br5 -159°; O3-C4-C6-C7 -138°	10.11
5	C1-C2-O3-C4 -9°; C2-O3-C4-Br5 69°; O3-C4-C6-C7 -148°	14.09

**N#CC/C=C(/c1ccncc1)C1CC1**

conformer	shape	ΔE (kJ/mol)
1	C2-C3-C4-C5 -110°; C4-C5-C6-C7 -33°; C4-C5-C12-C13 60°	0.00
2	C2-C3-C4-C5 -118°; C4-C5-C6-C7 -34°; C4-C5-C12-C13 131°	0.11
3	C2-C3-C4-C5 67°; C4-C5-C6-C7 144°; C4-C5-C12-C13 68°	2.12
4	C2-C3-C4-C5 -108°; C4-C5-C6-C7 -144°; C4-C5-C12-C13 -137°	2.39
5	C2-C3-C4-C5 85°; C4-C5-C6-C7 -37°; C4-C5-C12-C13 72°	2.52